Calculated positions (Å), relaxed molecules. Atoms in the order of the SMILES, hydrogens last

# CP(C)C/C=C/C1CC1

Positions:
C1 -0.034 1.494 1.987
P2 0.368 2.499 0.505
C3 1.976 3.198 1.054
C4 1.012 1.152 -0.590
C5 -0.094 0.282 -1.092
C6 -0.249 -1.003 -0.763
C7 -1.357 -1.859 -1.217
C8 -1.878 -2.928 -0.288
C9 -1.088 -3.316 -1.500
H10 -0.896 0.864 1.775
H11 -0.289 2.154 2.815
H12 0.804 0.859 2.282
H13 2.454 3.715 0.222
H14 2.650 2.424 1.425
H15 1.803 3.926 1.845
H16 1.522 1.643 -1.423
H17 1.751 0.558 -0.046
H18 -0.831 0.754 -1.736
H19 0.486 -1.474 -0.114
H20 -2.088 -1.374 -1.850
H21 -1.399 -3.014 0.676
H22 -2.940 -3.119 -0.288
H23 -0.076 -3.665 -1.353
H24 -1.612 -3.772 -2.325

# CO/C=C\[C@@H](C=O)[S@@](C)=O

Positions:
C1 1.174 0.983 -2.657
O2 0.561 0.568 -1.444
C3 1.416 -0.001 -0.558
C4 0.989 -0.712 0.487
C5 -0.440 -1.012 0.752
C6 -0.666 -2.415 1.283
O7 0.233 -3.180 1.533
S8 -1.147 0.115 2.038
C9 -1.210 1.584 1.012
O10 -2.552 -0.318 2.236
H11 0.410 1.498 -3.230
H12 2.001 1.666 -2.458
H13 1.536 0.124 -3.221
H14 2.471 0.170 -0.739
H15 1.725 -1.123 1.160
H16 -1.080 -0.861 -0.121
H17 -1.719 -2.688 1.443
H18 -1.640 2.364 1.635
H19 -1.853 1.380 0.158
H20 -0.207 1.854 0.694

# C(=C\C1CC1)/c1ccncc1

Positions:
C1 0.294 0.051 0.287
C2 0.660 0.591 -0.881
C3 2.037 0.619 -1.416
C4 2.533 -0.539 -2.254
C5 3.110 -0.286 -0.890
C6 -1.072 0.016 0.817
C7 -2.210 0.295 0.055
C8 -3.457 0.264 0.659
N9 -3.661 -0.031 1.948
C10 -2.574 -0.311 2.669
C11 -1.283 -0.303 2.158
H12 1.056 -0.370 0.933
H13 -0.094 1.057 -1.509
H14 2.364 1.593 -1.757
H15 3.138 -0.315 -3.119
H16 1.867 -1.382 -2.357
H17 2.851 -0.983 -0.108
H18 4.111 0.112 -0.829
H19 -2.135 0.524 -0.998
H20 -4.344 0.482 0.078
H21 -2.745 -0.552 3.711
H22 -0.447 -0.535 2.803

# C(=C/c1ccco1)/CCc1ccccc1

Positions:
C1 0.135 -0.205 -2.488
C2 0.899 0.780 -1.988
C3 1.655 0.828 -0.758
C4 2.383 1.849 -0.218
C5 2.890 1.376 1.029
C6 2.435 0.106 1.155
O7 1.687 -0.248 0.080
C8 -0.162 -1.550 -1.899
C9 -1.535 -1.586 -1.197
C10 -1.539 -0.794 0.080
C11 -1.159 -1.396 1.280
C12 -1.076 -0.658 2.455
C13 -1.372 0.701 2.446
C14 -1.763 1.309 1.259
C15 -1.851 0.565 0.087
H16 -0.366 0.012 -3.425
H17 0.970 1.700 -2.555
H18 2.527 2.819 -0.662
H19 3.503 1.907 1.736
H20 2.546 -0.646 1.915
H21 0.608 -1.847 -1.191
H22 -0.173 -2.284 -2.708
H23 -1.786 -2.626 -0.980
H24 -2.298 -1.205 -1.878
H25 -0.917 -2.452 1.289
H26 -0.781 -1.142 3.376
H27 -1.305 1.279 3.357
H28 -2.002 2.363 1.245
H29 -2.153 1.044 -0.835